Computed electron affinities of radicals (isolated molecules, 298.15 K, ±3 kJ/mol)

radical                                         anion                                            electron affinity (kJ/mol)
[CH2]S(=O)(=O)C1CCC2(S(=O)(=O)C3(Br)CC3)CNC2C1  [CH2-]S(=O)(=O)C1CCC2(S(=O)(=O)C3(Br)CC3)CNC2C1  248
CS(=O)(=O)[C]1CCC2(S(=O)(=O)C3(Br)CC3)CNC2C1    CS(=O)(=O)[C-]1CCC2(S(=O)(=O)C3(Br)CC3)CNC2C1    200
CS(=O)(=O)C1CCC2(S(=O)(=O)C3(Br)CC3)C[N]C2C1    CS(=O)(=O)C1CCC2(S(=O)(=O)C3(Br)CC3)C[N-]C2C1    183